Conformers (calculated, isolated molecules, atoms numbered as in the SMILES, hydrogens last, machine-learned potential, ±0.1 kcal/mol):

**O=C(Nc1ccccc1CO)N[C@H]1CCCC[C@H](CO)N1**

conformer: shape, ΔE (kcal/mol)
- 1: O1-C2-N3-C4 3°; C2-N3-C4-C5 16°; C8-C9-C10-O11 125°; C9-C10-O11-H29 -56°; O1-C2-N12-C13 -13°; hydrogen bond N3-H···O11 2.02 Å; hydrogen bond O20-H···N21 2.24 Å, 0.00
- 2: O1-C2-N3-C4 -2°; C2-N3-C4-C5 -15°; C8-C9-C10-O11 -124°; C9-C10-O11-H29 57°; O1-C2-N12-C13 -14°; hydrogen bond N3-H···O11 2.02 Å; hydrogen bond O20-H···N21 2.20 Å, 1.20
- 3: O1-C2-N3-C4 171°; C2-N3-C4-C5 58°; C8-C9-C10-O11 -118°; C9-C10-O11-H29 57°; O1-C2-N12-C13 -4°; hydrogen bond O20-H···O1 1.91 Å, 1.77
- 4: O1-C2-N3-C4 -1°; C2-N3-C4-C5 -13°; C8-C9-C10-O11 -124°; C9-C10-O11-H29 56°; O1-C2-N12-C13 -175°; hydrogen bond N3-H···O11 2.01 Å; hydrogen bond O20-H···N21 2.27 Å, 1.82
- 5: O1-C2-N3-C4 178°; C2-N3-C4-C5 -44°; C8-C9-C10-O11 -120°; C9-C10-O11-H29 59°; O1-C2-N12-C13 14°; hydrogen bond N3-H···O11 2.16 Å; hydrogen bond O20-H···N21 2.15 Å, 1.87

**O=C(Nc1ccccc1CO)N[C@H]1CCCC[C@@H](CO)N1**

- 1: O1-C2-N3-C4 8°; C2-N3-C4-C5 16°; C8-C9-C10-O11 123°; C9-C10-O11-H29 -178°; O1-C2-N12-C13 3°; hydrogen bond N3-H···O11 2.01 Å; hydrogen bond N21-H···O20 2.26 Å, 0.00
- 2: O1-C2-N3-C4 179°; C2-N3-C4-C5 -45°; C8-C9-C10-O11 -118°; C9-C10-O11-H29 -175°; O1-C2-N12-C13 12°; hydrogen bond N3-H···O11 2.13 Å; hydrogen bond N21-H···O20 2.25 Å, 1.22
- 3: O1-C2-N3-C4 5°; C2-N3-C4-C5 9°; C8-C9-C10-O11 125°; C9-C10-O11-H29 -56°; O1-C2-N12-C13 11°; hydrogen bond N3-H···O11 2.01 Å, 1.51
- 4: O1-C2-N3-C4 0°; C2-N3-C4-C5 -14°; C8-C9-C10-O11 -111°; C9-C10-O11-H29 49°; O1-C2-N12-C13 159°; hydrogen bond N3-H···N21 2.07 Å, 1.56
- 5: O1-C2-N3-C4 7°; C2-N3-C4-C5 23°; C8-C9-C10-O11 124°; C9-C10-O11-H29 -178°; O1-C2-N12-C13 -12°; hydrogen bond N3-H···O11 2.02 Å, 2.38

**CN(CC1CC1)C(=O)CC(F)(F)F**

- 1: C1-N2-C3-C4 -81°; N2-C3-C4-C5 87°; C1-N2-C7-O8 169°; N2-C7-C9-C10 92°; C7-C9-C10-F11 57°, 0.00
- 2: C1-N2-C3-C4 76°; N2-C3-C4-C5 149°; C1-N2-C7-O8 -174°; N2-C7-C9-C10 86°; C7-C9-C10-F11 -65°, 0.05
- 3: C1-N2-C3-C4 -62°; N2-C3-C4-C5 160°; C1-N2-C7-O8 1°; N2-C7-C9-C10 -92°; C7-C9-C10-F11 -176°, 0.23
- 4: C1-N2-C3-C4 -79°; N2-C3-C4-C5 156°; C1-N2-C7-O8 170°; N2-C7-C9-C10 -86°; C7-C9-C10-F11 -56°, 0.29
- 5: C1-N2-C3-C4 -69°; N2-C3-C4-C5 -147°; C1-N2-C7-O8 171°; N2-C7-C9-C10 178°; C7-C9-C10-F11 -61°, 0.52

**CC(=O)[C@H]1C[C@@H]1CO**

- 1: C1-C2-C4-C5 151°; C5-C6-C7-O8 85°; C6-C7-O8-H18 -52°, 0.00
- 2: C1-C2-C4-C5 150°; C5-C6-C7-O8 -145°; C6-C7-O8-H18 -62°, 0.05
- 3: C1-C2-C4-C5 156°; C5-C6-C7-O8 -147°; C6-C7-O8-H18 -173°, 0.21
- 4: C1-C2-C4-C5 147°; C5-C6-C7-O8 -32°; C6-C7-O8-H18 78°, 0.38
- 5: C1-C2-C4-C5 145°; C5-C6-C7-O8 83°; C6-C7-O8-H18 172°, 0.98

**CC(C)(C)c1ccc(C(N)=O)c(Cl)c1**

- 1: C1-C2-C5-C6 -61°; C7-C8-C9-N10 154°; C8-C9-N10-H26 13°, 0.00
- 2: C1-C2-C5-C6 0°; C7-C8-C9-N10 154°; C8-C9-N10-H26 177°, 0.11
- 3: C1-C2-C5-C6 -121°; C7-C8-C9-N10 -49°; C8-C9-N10-H26 -174°, 2.02

**CC(C)(CCF)[C@]1(C)S[C@H](Cc2ccncc2)C[C@@H](C#N)S1**

- 1: C1-C2-C4-C5 75°; C2-C4-C5-F6 79°; C1-C2-C7-C8 -51°; S9-C10-C11-C12 177°; C10-C11-C12-C13 117°; C2 on C7 equatorial; C8 on C7 axial; C11 on C10 equatorial; C20 on C19 axial, 0.00
- 2: C1-C2-C4-C5 68°; C2-C4-C5-F6 -169°; C1-C2-C7-C8 73°; S9-C10-C11-C12 174°; C10-C11-C12-C13 -65°; C2 on C7 equatorial; C8 on C7 axial; C11 on C10 equatorial; C20 on C19 axial, 0.18
- 3: C1-C2-C4-C5 -74°; C2-C4-C5-F6 -79°; C1-C2-C7-C8 -68°; S9-C10-C11-C12 67°; C10-C11-C12-C13 -107°; C2 on C7 equatorial; C8 on C7 axial; C11 on C10 equatorial; C20 on C19 axial, 0.44
- 4: C1-C2-C4-C5 -176°; C2-C4-C5-F6 -169°; C1-C2-C7-C8 -45°; S9-C10-C11-C12 -68°; C10-C11-C12-C13 -91°; C2 on C7 equatorial; C8 on C7 axial; C11 on C10 equatorial; C20 on C19 axial, 0.92
- 5: C1-C2-C4-C5 66°; C2-C4-C5-F6 -168°; C1-C2-C7-C8 -168°; S9-C10-C11-C12 176°; C10-C11-C12-C13 118°; C2 on C7 equatorial; C8 on C7 axial; C11 on C10 equatorial; C20 on C19 axial, 0.98